Reaction enthalpies from bond strengths, calculated (gas phase, 298.15 K, bond dissociation enthalpies in kcal/mol, ±0.6 kcal/mol)

COc1nn[nH]n1 + water (O) → Oc1nn[nH]n1 + methanol (CO)
Broken: C-O in COc1nn[nH]n1 112.2, O-H in water (O) 118.6
Formed: C-O in Oc1nn[nH]n1 121.9, O-H in methanol (CO) 104.7
ΔH = 230.8 - 226.6 = 4.2 kcal/mol

COC(=O)COc1cccc(C)c1 + chloromethane (CCl) → methane (C) + COC(=O)COc1cccc(CCl)c1
Broken: H-C in COC(=O)COc1cccc(C)c1 89.5, C-Cl in chloromethane (CCl) 83.6
Formed: H-C in methane (C) 104.7, C-Cl in COC(=O)COc1cccc(CCl)c1 71.8
ΔH = 173.1 - 176.5 = -3.4 kcal/mol

CCCC(=O)c1cccc(Cc2ccccc2)c1 + ammonia (N) → NCCC(=O)c1cccc(Cc2ccccc2)c1 + methane (C)
Broken: C-C in CCCC(=O)c1cccc(Cc2ccccc2)c1 89.5, N-H in ammonia (N) 107.2
Formed: C-N in NCCC(=O)c1cccc(Cc2ccccc2)c1 86.9, C-H in methane (C) 104.7
ΔH = 196.7 - 191.6 = 5.1 kcal/mol